Calculated bonds broken and formed (isolated molecules, 298.15 K, bond dissociation enthalpies in kJ/mol, ±2 kJ/mol)

CC(C)(C)c1nccc(N)n1 + [H][H] (hydrogen) → Nc1ccncn1 + CC(C)C (isobutane); broken C-C in CC(C)(C)c1nccc(N)n1 410, H-H in [H][H] (hydrogen) 435; formed C-H in Nc1ccncn1 453, C-H in CC(C)C (isobutane) 405; ΔH 845 - 858 = -13 kJ/mol

CC(C)c1ccnc(C#N)n1 + ClCl (chlorine) → CC(C)(Cl)c1ccnc(C#N)n1 + Cl (hydrogen chloride); broken C-H in CC(C)c1ccnc(C#N)n1 360, Cl-Cl in ClCl (chlorine) 242; formed C-Cl in CC(C)(Cl)c1ccnc(C#N)n1 298, H-Cl in Cl (hydrogen chloride) 431; ΔH 602 - 729 = -127 kJ/mol

CC(C)c1ccnc(C(C)(C)C)n1 + [H][H] (hydrogen) → CCC (propane) + CC(C)(C)c1ncccn1; broken C-C in CC(C)c1ccnc(C(C)(C)C)n1 409, H-H in [H][H] (hydrogen) 435; formed C-H in CCC (propane) 412, C-H in CC(C)(C)c1ncccn1 442; ΔH 844 - 854 = -10 kJ/mol

CC(C)c1ccnc(N)n1 + BrBr (bromine) → CBr (bromomethane) + CC(Br)c1ccnc(N)n1; broken C-C in CC(C)c1ccnc(N)n1 326, Br-Br in BrBr (bromine) 192; formed C-Br in CBr (bromomethane) 294, C-Br in CC(Br)c1ccnc(N)n1 245; ΔH 518 - 539 = -21 kJ/mol